Electron affinities of radicals, computed (isolated molecules, 298.15 K, ±0.5 kcal/mol):

radical,anion,electron affinity (kcal/mol)
COCC([O])CCO,COCC([O-])CCO,62.5
COCC(O)CC[O],COCC(O)CC[O-],59.3
COCC([O])CN(C)C,COCC([O-])CN(C)C,49.2